## Enthalpies of isomers (calculated, isolated molecules, 298.15 K)

### C7H11N3O2 (±0.2 kcal/mol)

| isomer | relative enthalpy (kcal/mol) |
| --- | --- |
| OCC[C@H]1Cc2nn[nH]c2[C@H]1O | 0.2 |
| OCC[C@H]1Cc2nn[nH]c2[C@@H]1O | 0.0 |

### C7H13PS (±0.19 kcal/mol)

| isomer | relative enthalpy (kcal/mol) |
| --- | --- |
| C=CCS/C=C\P(C)C | 1.1 |
| C=CCS/C=C/P(C)C | 0.0 |

### C10H22N2Si (±0.2 kcal/mol)

| isomer | relative enthalpy (kcal/mol) |
| --- | --- |
| C[Si](C)(C)C[C@]12NCCC[C@@H]1[C@@H]2N | 35.2 |
| C[Si](C)(C)C[C@]12NCCC[C@@H]1[C@H]2N | 32.8 |
| C[Si](C)(C)C[C@]12NCCC[C@H]1[C@@H]2N | 0.2 |
| C[Si](C)(C)C[C@]12NCCC[C@H]1[C@H]2N | 0.0 |

### C7H11N5O2 (±0.6 kcal/mol)

| isomer | relative enthalpy (kcal/mol) |
| --- | --- |
| CC(C)c1nncc(NN)c1[N+](=O)[O-] | 142.3 |
| O=C(N[C@H]1CCCCN1)c1nnon1 | 88.3 |
| COC(=O)NCc1nncc(N)c1N | 36.4 |
| CC(=O)Nc1nc(N(C)C(N)=O)c[nH]1 | 0.0 |

### C10H13BO3 (±0.6 kcal/mol)

| isomer | relative enthalpy (kcal/mol) |
| --- | --- |
| COc1ccc([C@H]2C[C@@H]2B(O)O)cc1 | 4.1 |
| OB(O)[C@H]1CCC=C[C@@H]1c1ccco1 | 0.3 |
| OB(O)CO/C=C/Cc1ccccc1 | 0.0 |

### C10H18F2OS (±0.2 kcal/mol)

| isomer | relative enthalpy (kcal/mol) |
| --- | --- |
| CCO[C@H]1CS[C@H](C)[C@@](C)(C(F)F)C1 | 0.3 |
| CCO[C@H]1CS[C@@H](C)[C@@](C)(C(F)F)C1 | 0.3 |
| CCO[C@H]1CS[C@H](C)[C@](C)(C(F)F)C1 | 0.0 |
| CCO[C@H]1CS[C@@H](C)[C@](C)(C(F)F)C1 | 0.0 |

### C10H9F6N3O2S (±0.3 kcal/mol)

| isomer | relative enthalpy (kcal/mol) |
| --- | --- |
| O/N=C\[C@]1(C(F)(F)F)CCc2nnsc2C[C@H]1OC(F)(F)F | 4.6 |
| O/N=C\[C@]1(C(F)(F)F)CCc2nnsc2C[C@@H]1OC(F)(F)F | 4.4 |
| O/N=C/[C@]1(C(F)(F)F)CCc2nnsc2C[C@@H]1OC(F)(F)F | 0.9 |
| O/N=C/[C@]1(C(F)(F)F)CCc2nnsc2C[C@H]1OC(F)(F)F | 0.0 |

### C16H27ClN2O (±0.3 kcal/mol)

| isomer | relative enthalpy (kcal/mol) |
| --- | --- |
| C[C@]12CCC[C@H]1CC[C@H](CO[C@]13CCN[C@@H]1C[C@H]3Cl)N2 | 27.4 |
| C[C@]12CCC[C@H]1CC[C@@H](CO[C@@]13CCN[C@H]1C[C@H]3Cl)N2 | 26.3 |
| C[C@]12CCC[C@H]1CC[C@@H](CO[C@@]13CCN[C@@H]1C[C@@H]3Cl)N2 | 0.0 |